Computed acidities (isolated molecules, 298.15 K, machine-learned potential, ±0.5 kcal/mol)

C#Cc1cccc(NC(=O)CNC(C)=O)c1

| ion formed | atom | deprotonation enthalpy (kcal/mol) |
| --- | --- | --- |
| C#Cc1cccc([N-]C(=O)CNC(C)=O)c1 | N | 336.3 |
| C#Cc1cccc(NC(=O)C[N-]C(C)=O)c1 | N | 340.2 |
| C#Cc1cccc(NC(=O)[CH-]NC(C)=O)c1 | C | 354.9 |
| C#Cc1cccc(NC(=O)CNC([CH2-])=O)c1 | C | 357.3 |
| [C-]#Cc1cccc(NC(=O)CNC(C)=O)c1 | C | 367.2 |

SCN=CCC1CC1

| ion formed | atom | deprotonation enthalpy (kcal/mol) |
| --- | --- | --- |
| [S-]CN=CCC1CC1 | S | 350.1 |

N#CCOC(=O)NCO

| ion formed | atom | deprotonation enthalpy (kcal/mol) |
| --- | --- | --- |
| N#CCOC(=O)[N-]CO | N | 342.8 |
| N#CCOC(=O)NC[O-] | O | 356.3 |
| N#C[CH-]OC(=O)NCO | C | 363.2 |